Computed enthalpies of homolysis (gas phase, 298.15 K, ±0.5 kcal/mol):

**CCC(=O)Nc1cccc(N)c1**

bond	radicals formed	enthalpy of homolysis (kcal/mol)
C-N	CC[C]=O + [NH]c1cccc(N)c1	83.4
C-C	[CH3] (methyl radical) + [CH2]C(=O)Nc1cccc(N)c1	85.9
C-C	[CH2]C (ethyl radical) + Nc1cccc(N[C]=O)c1	86.8
N-H	CCC(=O)Nc1cccc([NH])c1 + [H] (hydrogen atom)	91.4
C-H	C[CH]C(=O)Nc1cccc(N)c1 + [H] (hydrogen atom)	92.9
N-H	CCC(=O)[N]c1cccc(N)c1 + [H] (hydrogen atom)	96.0
C-H	[CH2]CC(=O)Nc1cccc(N)c1 + [H] (hydrogen atom)	101.7
C-N	CCC(=O)Nc1c[c]ccc1 + [NH2] (amino radical)	104.7
C-N	CCC([NH])=O + Nc1c[c]ccc1	110.1
C-H	CCC(=O)Nc1c[c]cc(N)c1 + [H] (hydrogen atom)	112.6
C-H	CCC(=O)Nc1[c]c(N)ccc1 + [H] (hydrogen atom)	113.7
C-H	CCC(=O)Nc1cc[c]c(N)c1 + [H] (hydrogen atom)	114.0
C-H	CCC(=O)Nc1[c]ccc(N)c1 + [H] (hydrogen atom)	114.0

**CN(C)c1cccc(CN)c1C(C)(C)C**

bond	radicals formed	enthalpy of homolysis (kcal/mol)
C-N	[CH3] (methyl radical) + C[N]c1cccc(CN)c1C(C)(C)C	66.4
C-C	C[C](C)c1c(CN)cccc1N(C)C + [CH3] (methyl radical)	68.1
C-N	[CH2]c1cccc(N(C)C)c1C(C)(C)C + [NH2] (amino radical)	74.1
C-C	CN(C)c1[c]c(CN)ccc1 + C[C](C)C (tert-butyl radical)	80.4
C-N	C[N]C + CC(C)(C)c1[c]cccc1CN	80.9
C-C	CN(C)c1ccc[c]c1C(C)(C)C + [CH2]N	81.6
C-H	CN(C)c1cccc([CH]N)c1C(C)(C)C + [H] (hydrogen atom)	81.8
C-H	[CH2]N(C)c1cccc(CN)c1C(C)(C)C + [H] (hydrogen atom)	91.9
N-H	CN(C)c1cccc(C[NH])c1C(C)(C)C + [H] (hydrogen atom)	99.4
C-H	[CH2]C(C)(C)c1c(CN)cccc1N(C)C + [H] (hydrogen atom)	99.9
C-H	CN(C)c1cc[c]c(CN)c1C(C)(C)C + [H] (hydrogen atom)	111.3
C-H	CN(C)c1[c]ccc(CN)c1C(C)(C)C + [H] (hydrogen atom)	111.5
C-H	CN(C)c1c[c]cc(CN)c1C(C)(C)C + [H] (hydrogen atom)	112.4

**NC(=O)c1ccnc(N)c1**

bond	radicals formed	enthalpy of homolysis (kcal/mol)
N-H	[NH]c1cc(C(N)=O)ccn1 + [H] (hydrogen atom)	95.6
C-N	[NH2] (amino radical) + Nc1cc([C]=O)ccn1	99.3
C-C	N[C]=O + Nc1c[c]ccn1	99.5
C-N	NC(=O)c1c[c]ncc1 + [NH2] (amino radical)	105.9
C-H	NC(=O)c1c[c]nc(N)c1 + [H] (hydrogen atom)	107.7
N-H	[NH]C(=O)c1ccnc(N)c1 + [H] (hydrogen atom)	111.3
C-H	NC(=O)c1[c]c(N)ncc1 + [H] (hydrogen atom)	111.9
C-H	NC(=O)c1[c]cnc(N)c1 + [H] (hydrogen atom)	112.9

**NC(=O)c1ccc2ccc(CO)cc2n1**

bond	radicals formed	enthalpy of homolysis (kcal/mol)
C-O	[CH2]c1ccc2ccc(C(N)=O)nc2c1 + [OH] (hydroxyl radical)	80.8
C-H	NC(=O)c1ccc2ccc([CH]O)cc2n1 + [H] (hydrogen atom)	82.0
C-C	N[C]=O + OCc1ccc2cc[c]nc2c1	99.0
C-C	NC(=O)c1ccc2cc[c]cc2n1 + [CH2]O	99.8
C-N	[NH2] (amino radical) + O=[C]c1ccc2ccc(CO)cc2n1	104.8
O-H	NC(=O)c1ccc2ccc(C[O])cc2n1 + [H] (hydrogen atom)	105.5
C-H	NC(=O)c1c[c]c2ccc(CO)cc2n1 + [H] (hydrogen atom)	112.7
C-H	NC(=O)c1ccc2[c]cc(CO)cc2n1 + [H] (hydrogen atom)	113.0
C-H	NC(=O)c1ccc2c[c]c(CO)cc2n1 + [H] (hydrogen atom)	113.5
C-H	NC(=O)c1ccc2ccc(CO)[c]c2n1 + [H] (hydrogen atom)	114.8
C-H	NC(=O)c1[c]cc2ccc(CO)cc2n1 + [H] (hydrogen atom)	115.8
N-H	[NH]C(=O)c1ccc2ccc(CO)cc2n1 + [H] (hydrogen atom)	116.1

**N#CC1CCN(O)C(=O)C1**

bond	radicals formed	enthalpy of homolysis (kcal/mol)
N-O	N#CC1CC[N]C(=O)C1 + [OH] (hydroxyl radical)	72.2
O-H	N#CC1CCN([O])C(=O)C1 + [H] (hydrogen atom)	84.4
C-H	N#C[C]1CCN(O)C(=O)C1 + [H] (hydrogen atom)	90.8
C-H	N#CC1C[CH]N(O)C(=O)C1 + [H] (hydrogen atom)	91.5
C-H	N#CC1[CH]C(=O)N(O)CC1 + [H] (hydrogen atom)	96.0
C-H	N#CC1[CH]CN(O)C(=O)C1 + [H] (hydrogen atom)	101.2
C-C	[C]#N + O=C1C[CH]CCN1O	117.5

**O=C1CC(CO)CN1Br**

bond	radicals formed	enthalpy of homolysis (kcal/mol)
Br-N	O=C1CC(CO)C[N]1 + [Br] (bromine atom)	54.5
C-C	O=C1C[CH]CN1Br + [CH2]O	86.0
C-O	[CH2]C1CC(=O)N(Br)C1 + [OH] (hydroxyl radical)	94.6
C-H	O=C1CC(CO)[CH]N1Br + [H] (hydrogen atom)	94.8
C-H	O=C1CC([CH]O)CN1Br + [H] (hydrogen atom)	95.1
C-H	O=C1[CH]C(CO)CN1Br + [H] (hydrogen atom)	95.7
C-H	O=C1C[C](CO)CN1Br + [H] (hydrogen atom)	98.5
O-H	[O]CC1CC(=O)N(Br)C1 + [H] (hydrogen atom)	105.4

**COP(=O)(OC)OCCN**

bond	radicals formed	enthalpy of homolysis (kcal/mol)
C-C	[CH2]OP(=O)(OC)OC + [CH2]N	84.3
C-O	[CH3] (methyl radical) + COP([O])(=O)OCCN	86.6
C-H	COP(=O)(OC)OC[CH]N + [H] (hydrogen atom)	88.1
C-N	[CH2]COP(=O)(OC)OC + [NH2] (amino radical)	88.1
C-O	COP([O])(=O)OC + [CH2]CN	93.7
C-H	COP(=O)(OC)O[CH]CN + [H] (hydrogen atom)	99.1
C-H	[CH2]OP(=O)(OC)OCCN + [H] (hydrogen atom)	99.9
N-H	COP(=O)(OC)OCC[NH] + [H] (hydrogen atom)	101.0
O-P	C[O] (methoxy radical) + CO[P](=O)OCCN	112.0
O-P	CO[P](=O)OC + NCC[O]	113.5